Computed positions (Å), relaxed molecules. Atoms in the order of the SMILES, hydrogens last

# CC(=O)NC[C@](N)(O)CC#N

atom x y z
C1 1.717 0.607 2.625
C2 0.515 0.185 1.828
O3 -0.175 -0.773 2.164
N4 0.239 0.906 0.721
C5 -0.947 0.687 -0.086
C6 -0.923 -0.586 -0.946
N7 -1.895 -0.411 -1.994
O8 -1.223 -1.735 -0.184
C9 0.455 -0.799 -1.598
C10 0.990 0.423 -2.193
N11 1.415 1.425 -2.585
H12 2.418 -0.224 2.665
H13 2.216 1.482 2.215
H14 1.395 0.818 3.642
H15 0.857 1.653 0.460
H16 -1.050 1.541 -0.749
H17 -1.821 0.630 0.565
H18 -2.803 -0.241 -1.578
H19 -1.980 -1.280 -2.507
H20 -0.921 -1.582 0.730
H21 1.156 -1.149 -0.842
H22 0.367 -1.577 -2.355

Double bond: C2=O3
Triple bond: C10#N11

Angles: C1–C2–O3 122°, C1–C2–N4 117°, O3–C2–N4 122°, C2–N4–C5 123°, N4–C5–C6 115°, C5–C6–N7 107°, C5–C6–O8 112°, C5–C6–C9 111°, N7–C6–O8 110°, N7–C6–C9 108°, O8–C6–C9 108°, C6–C9–C10 113°, C9–C10–N11 176°

# CC(=O)OC1=C[C@H]1[SiH3]

atom x y z
C1 -0.934 -2.562 -1.373
C2 -0.664 -1.268 -0.677
O3 -1.336 -0.746 0.164
O4 0.501 -0.713 -1.154
C5 0.941 0.384 -0.498
C6 1.613 1.477 -0.562
C7 1.115 1.011 0.844
Si8 -0.302 1.874 1.696
H9 -1.894 -2.949 -1.052
H10 -0.926 -2.407 -2.449
H11 -0.145 -3.273 -1.134
H12 2.181 2.223 -1.080
H13 1.878 0.573 1.492
H14 -0.961 0.992 2.679
H15 -1.270 2.326 0.679
H16 0.207 3.058 2.425

Double bonds: C2=O3, C5=C6

Angles: C1–C2–O3 127°, C1–C2–O4 110°, O3–C2–O4 123°, C2–O4–C5 116°, O4–C5–C6 147°, O4–C5–C7 145°, C6–C5–C7 68°, C5–C6–C7 62°, C5–C7–C6 50°, C5–C7–Si8 121°, C6–C7–Si8 121°

# Cc1ccc(-c2ccnc(CO)n2)cc1

atom x y z
C1 -3.430 0.199 -3.379
C2 -2.435 0.074 -2.261
C3 -1.068 0.233 -2.500
C4 -0.146 0.144 -1.470
C5 -0.565 -0.120 -0.164
C6 0.432 -0.228 0.920
C7 0.154 -0.870 2.133
C8 1.159 -0.906 3.077
N9 2.364 -0.365 2.863
C10 2.538 0.207 1.675
C11 3.892 0.812 1.411
O12 4.780 0.628 2.481
N13 1.638 0.303 0.697
C14 -1.930 -0.276 0.081
C15 -2.849 -0.178 -0.956
H16 -3.655 1.247 -3.580
H17 -3.041 -0.236 -4.299
H18 -4.364 -0.302 -3.132
H19 -0.725 0.425 -3.509
H20 0.910 0.273 -1.661
H21 -0.798 -1.337 2.326
H22 1.010 -1.386 4.034
H23 4.294 0.359 0.502
H24 3.752 1.878 1.208
H25 4.276 0.172 3.167
H26 -2.288 -0.457 1.085
H27 -3.904 -0.296 -0.744

Aromatic bonds: C2:C3, C2:C15, C3:C4, C4:C5, C5:C14, C6:C7, C6:N13, C7:C8, C8:N9, N9:C10, C10:N13, C14:C15

Angles: C1–C2–C3 121°, C1–C2–C15 121°, C3–C2–C15 118°, C2–C3–C4 121°, C3–C4–C5 121°, C4–C5–C6 120°, C4–C5–C14 119°, C6–C5–C14 122°, C5–C6–C7 122°, C5–C6–N13 117°, C7–C6–N13 120°, C6–C7–C8 117°, C7–C8–N9 122°, C8–N9–C10 116°, N9–C10–C11 117°, N9–C10–N13 127°, C11–C10–N13 117°, C10–C11–O12 113°, C6–N13–C10 117°, C5–C14–C15 121°, C2–C15–C14 121°

# PCBr

atom x y z
P1 -0.980 -0.456 -0.693
C2 0.381 0.603 -0.053
Br3 1.343 -0.085 1.492
H4 -0.261 -1.668 -0.708
H5 -1.592 -0.719 0.549
H6 -0.015 1.570 0.244
H7 1.124 0.752 -0.831

Angles: P1–C2–Br3 116°